Computed proton affinities (isolated molecules, 298.15 K, ±1.9 kJ/mol)

CCNS(=O)(=O)CBr:

{"ion_formed": "CCNS(=O)(=[OH+])CBr", "atom": "O", "proton_affinity_kj_per_mol": 794.7}

OCC1CCN(O)CC1:

{"ion_formed": "ON1CCC(C[OH2+])CC1", "atom": "O", "proton_affinity_kj_per_mol": 794.8}

NCSCC1CC1:

{"ion_formed": "[NH3+]CSCC1CC1", "atom": "N", "proton_affinity_kj_per_mol": 923.8}
{"ion_formed": "NC[SH+]CC1CC1", "atom": "S", "proton_affinity_kj_per_mol": 862.5}

COC(=O)C=CCS:

{"ion_formed": "COC(=[OH+])C=CCS", "atom": "O", "proton_affinity_kj_per_mol": 857.5}
{"ion_formed": "C[OH+]C(=O)C=CCS", "atom": "O", "proton_affinity_kj_per_mol": 780.6}
{"ion_formed": "COC(=O)C=CC[SH2+]", "atom": "S", "proton_affinity_kj_per_mol": 779.8}

C=CCOCC=O:

{"ion_formed": "C=CC[OH+]CC=O", "atom": "O", "proton_affinity_kj_per_mol": 823.4}
{"ion_formed": "C=CCOCC=[OH+]", "atom": "O", "proton_affinity_kj_per_mol": 818.4}

NC(=O)CN=CCS:

{"ion_formed": "NC(=O)C[NH+]=CCS", "atom": "N", "proton_affinity_kj_per_mol": 926.8}
{"ion_formed": "NC(=[OH+])CN=CCS", "atom": "O", "proton_affinity_kj_per_mol": 898.2}